Conformers (computed, gas phase, atoms numbered as in the SMILES, hydrogens last, from a machine-learned potential, ±0.1 kcal/mol):

ClC/C=C/C=C/C=C/Cc1ccccc1

| conformer | shape | energy above the lowest (kcal/mol) |
| --- | --- | --- |
| 1 | Cl1-C2-C3-C4 116°; C3-C4-C5-C6 -180°; C5-C6-C7-C8 -180°; C7-C8-C9-C10 0°; C8-C9-C10-C11 -88° | 0.00 |
| 2 | Cl1-C2-C3-C4 -117°; C3-C4-C5-C6 179°; C5-C6-C7-C8 179°; C7-C8-C9-C10 -122°; C8-C9-C10-C11 47° | 0.21 |
| 3 | Cl1-C2-C3-C4 -116°; C3-C4-C5-C6 179°; C5-C6-C7-C8 180°; C7-C8-C9-C10 119°; C8-C9-C10-C11 111° | 0.21 |
| 4 | Cl1-C2-C3-C4 117°; C3-C4-C5-C6 -179°; C5-C6-C7-C8 -178°; C7-C8-C9-C10 121°; C8-C9-C10-C11 104° | 0.28 |
| 5 | Cl1-C2-C3-C4 0°; C3-C4-C5-C6 -180°; C5-C6-C7-C8 -180°; C7-C8-C9-C10 0°; C8-C9-C10-C11 -89° | 0.89 |

ClC/C=C/C=C\C=C\Cc1ccccc1

| conformer | shape | energy above the lowest (kcal/mol) |
| --- | --- | --- |
| 1 | Cl1-C2-C3-C4 -117°; C3-C4-C5-C6 178°; C5-C6-C7-C8 180°; C7-C8-C9-C10 -1°; C8-C9-C10-C11 -89° | 0.00 |
| 2 | Cl1-C2-C3-C4 115°; C3-C4-C5-C6 179°; C5-C6-C7-C8 -179°; C7-C8-C9-C10 120°; C8-C9-C10-C11 -44° | 0.62 |
| 3 | Cl1-C2-C3-C4 -116°; C3-C4-C5-C6 -180°; C5-C6-C7-C8 179°; C7-C8-C9-C10 -121°; C8-C9-C10-C11 -103° | 0.67 |
| 4 | Cl1-C2-C3-C4 -118°; C3-C4-C5-C6 178°; C5-C6-C7-C8 -179°; C7-C8-C9-C10 121°; C8-C9-C10-C11 100° | 0.70 |
| 5 | Cl1-C2-C3-C4 0°; C3-C4-C5-C6 179°; C5-C6-C7-C8 -179°; C7-C8-C9-C10 0°; C8-C9-C10-C11 -89° | 0.83 |